# Computed vibrations of NNc1cc(OC(=O)OB(O)O)ncc1O, C6H8BN3O6 (gas phase, harmonic)

Vibrational wavenumbers, cm⁻¹: 20, 40, 55, 75, 116, 134, 161, 187, 218, 238, 290, 306, 324, 333, 408, 420, 425, 463, 464, 513, 529, 574, 592, 634, 666, 676, 746, 749, 769, 786, 815, 824, 850, 898, 910, 929, 1004, 1026, 1084, 1114, 1150, 1183, 1216, 1275, 1300, 1308, 1334, 1341, 1403, 1415, 1459, 1506, 1506, 1556, 1643, 1667, 1695, 1786, 3156, 3226, 3460, 3563, 3634, 3696, 3841, 3890
Zero-point energy: 4.685 eV
Entropy at 298.15 K (vibrations below 60 cm^-1 counted as 60): 513.0 J/(mol K)
Rotational constants (GHz): 1.283, 0.225, 0.208